Vibrations (computed, isolated molecules, harmonic)

**C[C@H](O)[C@H](O)CC(=O)O, C5H10O4**

Vibrational wavenumbers, cm⁻¹: 47, 88, 105, 147, 237, 264, 295, 342, 357, 424, 449, 502, 530, 580, 625, 668, 689, 842, 896, 906, 972, 1009, 1085, 1114, 1125, 1163, 1183, 1243, 1256, 1289, 1312, 1378, 1396, 1411, 1422, 1431, 1455, 1458, 1505, 1509, 1799, 3025, 3044, 3059, 3061, 3110, 3122, 3140, 3765, 3790, 3794
Zero-point energy: 4.303 eV
Entropy at 298.15 K (vibrations below 60 cm^-1 counted as 60): 406.2 J/(mol K)
Rotational constants (GHz): 3.487, 0.859, 0.769

**O=C(Nc1nccnn1)N(CB(O)O)c1nnoc1[N+](=O)[O-], C7H7BN8O6**

Vibrational wavenumbers, cm⁻¹: 21, 25, 33, 36, 47, 51, 57, 119, 129, 164, 173, 182, 207, 236, 250, 274, 341, 369, 385, 390, 417, 439, 457, 486, 520, 560, 579, 598, 627, 634, 649, 699, 709, 730, 746, 770, 781, 796, 806, 818, 842, 878, 893, 912, 989, 1002, 1021, 1035, 1040, 1064, 1108, 1118, 1127, 1170, 1177, 1232, 1283, 1312, 1328, 1350, 1358, 1384, 1412, 1419, 1456, 1469, 1470, 1484, 1538, 1581, 1600, 1608, 1674, 1768, 3067, 3132, 3187, 3220, 3610, 3691, 3845
Zero-point energy: 5.155 eV
Entropy at 298.15 K (vibrations below 60 cm^-1 counted as 60): 601.4 J/(mol K)
Rotational constants (GHz): 0.412, 0.219, 0.178

**CO/N=C/C=C/SC, C5H9NOS**

Vibrational wavenumbers, cm⁻¹: 40, 71, 89, 108, 162, 187, 197, 266, 290, 334, 376, 519, 579, 740, 809, 850, 944, 946, 975, 986, 1000, 1103, 1183, 1185, 1216, 1242, 1306, 1361, 1362, 1468, 1478, 1490, 1492, 1518, 1610, 1659, 3039, 3051, 3116, 3118, 3142, 3147, 3155, 3155, 3185
Zero-point energy: 3.673 eV
Entropy at 298.15 K (vibrations below 60 cm^-1 counted as 60): 420.2 J/(mol K)
Rotational constants (GHz): 10.975, 0.460, 0.446

**CO/N=C/C=C\SC, C5H9NOS**

Vibrational wavenumbers, cm⁻¹: 31, 60, 85, 154, 164, 176, 209, 227, 266, 435, 482, 506, 640, 737, 743, 786, 943, 945, 972, 979, 1002, 1094, 1142, 1185, 1217, 1230, 1325, 1359, 1404, 1468, 1478, 1491, 1492, 1517, 1599, 1656, 3040, 3051, 3116, 3128, 3142, 3154, 3155, 3167, 3197
Zero-point energy: 3.679 eV
Entropy at 298.15 K (vibrations below 60 cm^-1 counted as 60): 418.3 J/(mol K)
Rotational constants (GHz): 7.178, 0.553, 0.521

**CO/N=C\C=C/SC, C5H9NOS**

Vibrational wavenumbers, cm⁻¹: 38, 44, 89, 106, 159, 186, 198, 237, 346, 390, 544, 558, 733, 747, 755, 778, 892, 908, 962, 979, 1001, 1100, 1124, 1185, 1214, 1244, 1326, 1357, 1388, 1470, 1479, 1490, 1491, 1517, 1595, 1657, 3041, 3053, 3119, 3145, 3153, 3156, 3164, 3177, 3221
Zero-point energy: 3.690 eV
Entropy at 298.15 K (vibrations below 60 cm^-1 counted as 60): 417.1 J/(mol K)
Rotational constants (GHz): 8.903, 0.566, 0.540